Electron affinities of radicals (computed, gas phase, 298.15 K, ±0.6 kcal/mol):

radical	anion	electron affinity (kcal/mol)
O=C([N]c1ccccn1)c1ccccc1	O=C([N-]c1ccccn1)c1ccccc1	72.3
O=C([N]c1ccccn1)Nc1ncsn1	O=C([N-]c1ccccn1)Nc1ncsn1	74.2
O=C([N]c1ccccn1)c1ccc2ncccc2c1	O=C([N-]c1ccccn1)c1ccc2ncccc2c1	75.7
O=C([N]c1ncsn1)Nc1ccccn1	O=C([N-]c1ncsn1)Nc1ccccn1	79.9